**Conformers (computed, isolated molecules, atoms numbered as in the SMILES, hydrogens last, machine-learned potential, ±0.1 kcal/mol)**

**C=C(/C=C/OC)c1ccc([N+](=O)[O-])cc1**

conformer: shape, ΔE (kcal/mol)
1: C1-C2-C3-C4 180°; C3-C4-O5-C6 0°; C1-C2-C7-C8 90°; C9-C10-N11-O12 180°, 0.00
2: C1-C2-C3-C4 41°; C3-C4-O5-C6 2°; C1-C2-C7-C8 -146°; C9-C10-N11-O12 1°, 0.26
3: C1-C2-C3-C4 180°; C3-C4-O5-C6 -174°; C1-C2-C7-C8 -89°; C9-C10-N11-O12 -180°, 1.59
4: C1-C2-C3-C4 40°; C3-C4-O5-C6 -164°; C1-C2-C7-C8 -147°; C9-C10-N11-O12 1°, 2.21
5: C1-C2-C3-C4 -39°; C3-C4-O5-C6 170°; C1-C2-C7-C8 148°; C9-C10-N11-O12 -180°, 2.22

**C=C(/C=C\OC)c1ccc([N+](=O)[O-])cc1**

1: C1-C2-C3-C4 -15°; C3-C4-O5-C6 -172°; C1-C2-C7-C8 141°; C9-C10-N11-O12 2°, 0.00
2: C1-C2-C3-C4 156°; C3-C4-O5-C6 -177°; C1-C2-C7-C8 132°; C9-C10-N11-O12 3°, 0.29

**C=C(/C=C/Oc1ccccc1)C(=O)O**

1: C1-C2-C3-C4 -176°; C3-C4-O5-C6 159°; C4-O5-C6-C7 -28°; C1-C2-C12-O13 -172°; C2-C12-O14-H24 -179°, 0.00
2: C1-C2-C3-C4 179°; C3-C4-O5-C6 0°; C4-O5-C6-C7 91°; C1-C2-C12-O13 179°; C2-C12-O14-H24 180°, 0.95
3: C1-C2-C3-C4 -37°; C3-C4-O5-C6 152°; C4-O5-C6-C7 -29°; C1-C2-C12-O13 5°; C2-C12-O14-H24 179°, 1.93
4: C1-C2-C3-C4 -36°; C3-C4-O5-C6 -4°; C4-O5-C6-C7 96°; C1-C2-C12-O13 -176°; C2-C12-O14-H24 -180°, 2.07
5: C1-C2-C3-C4 35°; C3-C4-O5-C6 159°; C4-O5-C6-C7 151°; C1-C2-C12-O13 174°; C2-C12-O14-H24 179°, 2.11

**C=C(/C=C\Oc1ccccc1)C(=O)O**

1: C1-C2-C3-C4 -5°; C3-C4-O5-C6 -160°; C4-O5-C6-C7 34°; C1-C2-C12-O13 -179°; C2-C12-O14-H24 180°, 0.00
2: C1-C2-C3-C4 -8°; C3-C4-O5-C6 -158°; C4-O5-C6-C7 -146°; C1-C2-C12-O13 -177°; C2-C12-O14-H24 -180°, 0.01
3: C1-C2-C3-C4 10°; C3-C4-O5-C6 160°; C4-O5-C6-C7 -36°; C1-C2-C12-O13 1°; C2-C12-O14-H24 -180°, 0.93

**C=C(/C=C/Oc1ccccc1)C(F)F**

1: C1-C2-C3-C4 -178°; C3-C4-O5-C6 156°; C4-O5-C6-C7 -29°; C1-C2-C12-F13 120°, 0.00
2: C1-C2-C3-C4 -178°; C3-C4-O5-C6 -154°; C4-O5-C6-C7 29°; C1-C2-C12-F13 1°, 0.55
3: C1-C2-C3-C4 180°; C3-C4-O5-C6 0°; C4-O5-C6-C7 91°; C1-C2-C12-F13 121°, 0.73
4: C1-C2-C3-C4 -175°; C3-C4-O5-C6 -1°; C4-O5-C6-C7 94°; C1-C2-C12-F13 0°, 1.42
5: C1-C2-C3-C4 -37°; C3-C4-O5-C6 152°; C4-O5-C6-C7 152°; C1-C2-C12-F13 121°, 1.67

**C=C(/C=C\Oc1ccccc1)C(F)F**

1: C1-C2-C3-C4 -7°; C3-C4-O5-C6 -159°; C4-O5-C6-C7 -148°; C1-C2-C12-F13 -120°, 0.00
2: C1-C2-C3-C4 -2°; C3-C4-O5-C6 -162°; C4-O5-C6-C7 34°; C1-C2-C12-F13 122°, 0.02
3: C1-C2-C3-C4 173°; C3-C4-O5-C6 -160°; C4-O5-C6-C7 -151°; C1-C2-C12-F13 -6°, 0.70